Distorted molecules: calculated positions (Å) and forces (eV/Å, ±0.009); atoms in the order of the SMILES, hydrogens last

**N#C[C@H](Cl)CCCO**

Energy above the relaxed shape: 10.951 eV

16
positions, forces
N 0.350 0.181 2.784 25.252 -11.393 29.179
C -0.256 0.455 2.076 -25.631 12.194 -27.635
C -1.138 0.793 0.996 -0.587 -0.128 -2.910
Cl -2.985 1.293 1.294 2.615 -0.873 0.055
C -1.021 -0.543 0.120 -5.993 14.392 -0.356
C 0.083 -0.877 -0.362 16.955 -7.761 -7.171
C 1.125 -0.023 -1.372 -0.860 -4.351 5.054
O 1.533 1.088 -0.836 3.746 4.872 7.967
H -0.705 1.647 0.359 -0.776 -1.235 1.264
H -1.645 -1.158 0.214 -8.318 -9.793 4.419
H -1.698 -0.413 -0.826 0.868 1.640 0.367
H 1.005 -1.262 0.382 -2.486 0.782 -1.116
H -0.090 -1.898 -1.054 0.543 2.266 1.808
H 0.814 0.303 -2.216 -3.547 1.540 -5.902
H 2.041 -0.452 -1.637 0.900 -2.959 -0.212
H 2.153 0.859 0.280 -2.683 0.806 -4.810

**Cc1ccc(C2=CCC[C@H]2C(F)(F)F)cc1**

Energy above the relaxed shape: 0.909 eV

29
positions, forces
C -4.166 2.109 0.085 -1.946 0.445 1.398
C -2.870 1.422 0.178 0.437 -1.451 -0.053
C -2.828 0.009 0.313 0.542 0.723 0.068
C -1.594 -0.654 0.366 -1.647 1.025 -0.037
C -0.428 0.073 0.298 1.677 -2.932 -0.160
C 0.899 -0.703 0.309 -1.919 3.886 -0.485
C 1.113 -1.818 0.934 -0.730 -2.626 1.402
C 2.497 -2.292 0.800 1.377 0.013 1.109
C 3.252 -1.032 0.358 0.085 -0.120 -1.416
C 2.169 -0.139 -0.312 -0.170 0.129 1.418
C 2.147 -0.335 -1.782 -0.913 3.221 -1.015
F 1.118 0.485 -2.362 1.556 -1.638 0.830
F 1.984 -1.550 -2.205 -0.333 -0.885 -0.214
F 3.287 0.139 -2.292 0.201 -0.071 -0.473
C -0.520 1.411 0.163 4.837 3.229 -0.647
C -1.658 2.121 0.088 -2.905 0.050 0.229
H -4.121 3.126 0.515 0.036 -0.403 -0.253
H -4.565 2.198 -0.912 0.143 0.028 -0.546
H -4.984 1.571 0.660 1.039 0.486 -0.525
H -3.753 -0.555 0.391 0.113 0.110 -0.069
H -1.595 -1.703 0.430 0.147 -1.142 0.090
H 0.360 -2.423 1.475 0.400 0.604 -0.418
H 2.591 -3.097 0.105 -0.043 -0.483 -0.782
H 2.930 -2.710 1.724 -0.287 0.297 -0.094
H 4.048 -1.246 -0.373 -0.099 0.052 0.465
H 3.670 -0.483 1.182 0.144 0.028 0.388
H 2.351 0.955 -0.090 -0.346 -1.263 -0.492
H 0.475 2.032 0.044 -1.966 -1.363 0.331
H -1.753 3.193 -0.011 0.568 0.047 -0.052